**Geometry, calculated (gas phase, Å, at the energy minimum)**

CN[C@H]1SO[C@@](N)(C#CCO)[C@@H]1C#N, C8H11N3O2S:

25
C8H11N3O2S
C -0.7052 1.3830 -0.8022
H 4.0822 -1.0689 0.7305
H 3.8533 0.4889 -0.9821
H -2.3607 -1.1727 0.6200
C 3.2566 0.5024 -0.0676
C 0.7338 1.1616 -0.6004
H 0.4521 -2.9682 1.9396
C -1.4175 -0.6613 0.4412
H -0.8808 -0.6248 -1.6469
N -3.8519 0.4118 -1.8121
C 1.8903 0.9050 -0.3829
C -2.7780 0.2217 -1.4278
H 0.5420 -1.1514 0.4675
O -1.2967 1.9527 0.3772
H 3.6978 1.2259 0.6212
H -0.3442 -1.5959 2.7253
H -0.4050 3.0774 -1.8432
S -1.3421 0.8036 1.6019
C -0.3911 -2.2861 1.8741
O 3.1887 -0.7910 0.5207
N -0.3556 -1.6077 0.5864
N -0.9286 2.2180 -1.9282
H -1.3098 -2.8670 1.9490
C -1.4158 0.0087 -0.9424
H -1.9137 2.4340 -2.0187

Rotational constants (GHz): 0.834, 0.489, 0.391

CN[C@H]1Sc2ncsc2CN([C@H](Br)C(F)F)C[C@H]1N(C)C, C12H19BrF2N4S2:

40
C12H19BrF2N4S2
N 1.8614 0.4623 1.8229
H -2.6117 0.3019 2.4356
H -2.2863 2.7250 1.7063
H 3.7568 0.1850 2.6245
H -1.7217 0.6723 3.9152
C -1.6078 0.3667 2.8762
Br -2.8349 1.1630 -3.2015
H -2.1778 1.2262 -0.1749
H -1.5144 2.9326 3.2824
H -1.8372 -1.7951 -1.0862
S 0.3865 -1.8274 1.1382
H -1.1646 -0.6263 2.8619
C -0.9973 1.0181 -2.3548
C -1.3303 2.6553 2.2453
C -0.2982 0.9519 0.8671
C 0.8996 -0.0102 0.9018
H 1.3362 -0.0494 -0.0957
N -0.9041 0.0493 -1.3610
H -0.8666 2.0076 -1.9255
H 2.9371 -1.3390 2.2076
F -0.2225 -0.1802 -4.2783
F -0.0008 1.9876 -4.2471
C 2.1552 -3.5416 -1.8241
H -1.4521 -1.4184 -2.7543
N -0.7423 1.3276 2.2077
N 1.9832 -3.2344 -0.5712
C 0.1847 -2.1595 -1.5914
C 3.0929 -0.2980 1.9117
C 0.8626 -2.4488 -0.4320
H 1.0214 0.7656 -3.0557
S 0.9968 -2.8916 -2.9142
H -0.6364 3.3769 1.8179
H 1.4336 0.6712 2.7142
H -1.8975 -0.4110 0.4035
C 0.0208 0.8810 -3.4756
C -1.4164 0.4507 -0.0508
H 2.9678 -4.1550 -2.1806
C -1.0773 -1.3579 -1.7349
H 3.5829 -0.2998 0.9375
H 0.1187 1.8656 0.4323

Rotational constants (GHz): 0.252, 0.183, 0.126

CN[C@H]1Sc2ncsc2CN([C@@H](Br)C(F)F)C[C@@H]1N(C)C, C12H19BrF2N4S2:

40
C12H19BrF2N4S2
C 1.5547 -0.3018 -0.6237
C -0.6337 -0.5980 2.3199
H 1.7331 -1.8602 1.3222
H 0.3525 3.7049 -1.2956
H 0.2056 0.8644 -1.7818
H 0.8491 -3.2316 0.6797
F -1.9542 -2.1589 -1.3226
S 0.2490 0.8818 1.9845
H 1.7165 3.1318 0.7552
H 2.2067 -0.4743 -1.4830
H 2.1851 -0.1996 0.2552
S -1.4210 -2.9976 2.4089
N 1.7206 2.0675 -1.1033
H -1.0566 -3.4646 -2.5362
H -3.6187 0.8932 0.2323
N -1.5801 0.8025 -0.1603
H -0.3858 2.3859 0.2899
C 0.3717 -2.1624 -1.5648
C -2.6987 1.3429 0.5992
H -2.7533 2.4176 0.4237
H 2.8395 1.7674 0.6527
H 3.1803 3.2565 -0.2275
C 0.7939 -2.1600 0.8563
C -2.1876 -1.7713 3.3351
H -2.6235 1.1715 1.6760
H -3.0251 -2.0006 3.9751
Br 1.8251 -3.4918 -2.1501
C -0.9041 -2.9875 -1.5711
H 0.3361 -1.4969 -2.4220
N 0.6731 -1.4526 -0.4192
C 1.1292 3.1606 -1.8535
H 1.9098 3.8739 -2.1145
C -0.3271 -1.8299 1.7957
N -1.6975 -0.5746 3.1949
C 2.3887 2.5764 0.0835
F -0.9227 -3.9403 -0.6123
H 0.6873 2.7803 -2.7728
C -0.3028 1.3002 0.2125
H -1.5899 -0.2090 -0.1821
C 0.7745 0.9841 -0.8558

Rotational constants (GHz): 0.252, 0.201, 0.138

CN[C@H]1Sc2nnc3c(c21)[C@H](/C=N\O)CC3, C10H12N4OS:

28
C10H12N4OS
H -0.3271 -3.7193 0.6521
H -1.8470 1.6587 -1.2210
C -0.4290 -0.0186 -1.2505
C -0.8239 1.4105 -1.4968
N 0.0728 2.3916 -1.0273
N 0.2546 -2.5851 -1.9980
H 1.3778 -3.7557 0.2117
C 0.5402 -3.0962 0.4227
C -0.1327 -0.9041 -0.2612
C -0.2637 3.7404 -1.4602
C -0.0937 -0.8782 1.2397
C 0.3700 0.4089 1.8441
H 1.0182 2.1534 -1.3001
H -1.2365 4.0113 -1.0538
H -0.3031 3.8301 -2.5515
H 1.8533 -1.7772 1.5245
C 0.8106 -2.0975 1.5589
H -0.4803 0.1195 4.6698
H 0.8584 1.1565 1.2324
S -0.8108 1.0022 -3.3988
H 0.6089 -2.4923 2.5502
H 0.4742 4.4382 -1.0746
N 0.2354 0.7411 3.0687
C 0.2163 -2.1964 -0.7404
N -0.0600 -1.6944 -2.9833
O -0.4213 -0.2675 3.7937
H -1.0986 -1.0876 1.6201
C -0.3629 -0.4925 -2.5711

Rotational constants (GHz): 0.645, 0.396, 0.255